Calculated electron affinities of radicals (gas phase, 298.15 K, ±0.5 kcal/mol):

radical,anion,electron affinity (kcal/mol)
[CH2]C(=O)c1ccc(S)o1,[CH2-]C(=O)c1ccc(S)o1,50.9
CC(=O)c1ccc([S])o1,CC(=O)c1ccc([S-])o1,63.1